Vibrations of CC(C)[C@H]1CCCC[C@H]1[N+](=O)[O-], C9H17NO2, calculated (isolated molecules, harmonic):

Frequencies (harmonic, cm-1): 28, 73, 100, 143, 167, 208, 241, 262, 270, 327, 343, 363, 382, 428, 441, 479, 527, 580, 748, 749, 791, 840, 863, 885, 901, 925, 936, 948, 977, 981, 1024, 1065, 1076, 1105, 1123, 1151, 1171, 1186, 1202, 1241, 1272, 1285, 1310, 1342, 1347, 1361, 1362, 1374, 1388, 1394, 1401, 1406, 1409, 1415, 1427, 1485, 1491, 1494, 1496, 1505, 1510, 1512, 1529, 1602, 2978, 3013, 3022, 3027, 3032, 3033, 3050, 3056, 3082, 3083, 3100, 3100, 3106, 3106, 3121, 3130, 3137
Zero-point energy: 162.3 kcal/mol
Entropy at 298.15 K (vibrations below 60 cm^-1 counted as 60): 448.8 J/(mol K)
Rotational constants (GHz): 1.138, 0.892, 0.622